Relaxed molecules, calculated positions (Å). Atoms in the order of the SMILES, hydrogens last

C=C(CO/C=C/Cl)c1ccco1

atom x y z
C1 -2.310 0.186 -1.013
C2 -1.046 0.150 -0.570
C3 -0.416 -1.142 -0.157
O4 -0.081 -1.072 1.226
C5 0.525 -2.164 1.738
C6 0.833 -3.285 1.083
Cl7 1.615 -4.581 1.915
C8 -0.201 1.328 -0.513
C9 1.083 1.518 -0.099
C10 1.373 2.903 -0.303
C11 0.246 3.446 -0.822
O12 -0.725 2.506 -0.957
H13 -2.904 -0.715 -1.047
H14 -2.759 1.109 -1.346
H15 -1.113 -1.967 -0.323
H16 0.495 -1.330 -0.734
H17 0.751 -2.043 2.787
H18 0.635 -3.479 0.044
H19 1.730 0.768 0.321
H20 2.291 3.421 -0.091
H21 -0.018 4.439 -1.135

CP(C)c1cccc([SiH3])c1

atom x y z
C1 2.062 -1.773 -1.079
P2 1.717 -0.061 -1.655
C3 2.763 0.861 -0.459
C4 0.057 0.205 -0.923
C5 -0.963 0.666 -1.754
C6 -2.243 0.892 -1.254
C7 -2.514 0.656 0.086
C8 -1.514 0.189 0.949
Si9 -1.873 -0.169 2.743
C10 -0.237 -0.027 0.425
H11 1.942 -1.883 0.000
H12 3.086 -2.032 -1.347
H13 1.392 -2.466 -1.584
H14 2.560 1.927 -0.547
H15 2.593 0.552 0.573
H16 3.810 0.693 -0.707
H17 -0.748 0.852 -2.799
H18 -3.023 1.252 -1.911
H19 -3.511 0.840 0.466
H20 -0.636 0.005 3.531
H21 -2.917 0.751 3.237
H22 -2.351 -1.555 2.926
H23 0.549 -0.379 1.085